Conformers, computed (gas phase, atoms numbered as in the SMILES, hydrogens last, ±0.1 kcal/mol):

**O=C[C@H](/C=C/S)CCl**

conformer: shape | relative energy (kcal/mol)
1: O1-C2-C3-C4 116°; C2-C3-C4-C5 113°; C4-C5-S6-H13 2°; C2-C3-C7-Cl8 -174° | 0.00
2: O1-C2-C3-C4 118°; C2-C3-C4-C5 108°; C4-C5-S6-H13 -156°; C2-C3-C7-Cl8 -173° | 0.20
3: O1-C2-C3-C4 95°; C2-C3-C4-C5 116°; C4-C5-S6-H13 1°; C2-C3-C7-Cl8 -69° | 0.32
4: O1-C2-C3-C4 100°; C2-C3-C4-C5 -32°; C4-C5-S6-H13 2°; C2-C3-C7-Cl8 -71° | 0.75
5: O1-C2-C3-C4 118°; C2-C3-C4-C5 -32°; C4-C5-S6-H13 177°; C2-C3-C7-Cl8 -174° | 0.98

**O=C[C@H](/C=C\S)CCl**

1: O1-C2-C3-C4 121°; C2-C3-C4-C5 91°; C4-C5-S6-H13 162°; C2-C3-C7-Cl8 -174° | 0.00
2: O1-C2-C3-C4 -102°; C2-C3-C4-C5 78°; C4-C5-S6-H13 -18°; C2-C3-C7-Cl8 62° | 0.47
3: O1-C2-C3-C4 38°; C2-C3-C4-C5 152°; C4-C5-S6-H13 -171°; C2-C3-C7-Cl8 -61° | 0.92
4: O1-C2-C3-C4 121°; C2-C3-C4-C5 86°; C4-C5-S6-H13 2°; C2-C3-C7-Cl8 -175° | 1.15
5: O1-C2-C3-C4 117°; C2-C3-C4-C5 -59°; C4-C5-S6-H13 7°; C2-C3-C7-Cl8 -169° | 1.63

**O=C[C@H](/C=C/S)Cc1ccccc1**

1: O1-C2-C3-C4 118°; C2-C3-C4-C5 119°; C4-C5-S6-H18 2°; C2-C3-C7-C8 -169°; C3-C7-C8-C9 87° | 0.00
2: O1-C2-C3-C4 140°; C2-C3-C4-C5 113°; C4-C5-S6-H18 1°; C2-C3-C7-C8 78°; C3-C7-C8-C9 -87° | 0.36
3: O1-C2-C3-C4 118°; C2-C3-C4-C5 -32°; C4-C5-S6-H18 -177°; C2-C3-C7-C8 -176°; C3-C7-C8-C9 -94° | 0.91
4: O1-C2-C3-C4 2°; C2-C3-C4-C5 132°; C4-C5-S6-H18 1°; C2-C3-C7-C8 71°; C3-C7-C8-C9 -87° | 1.19
5: O1-C2-C3-C4 36°; C2-C3-C4-C5 130°; C4-C5-S6-H18 1°; C2-C3-C7-C8 -58°; C3-C7-C8-C9 96° | 1.38

**O=C[C@H](/C=C\S)Cc1ccccc1**

1: O1-C2-C3-C4 123°; C2-C3-C4-C5 135°; C4-C5-S6-H18 24°; C2-C3-C7-C8 -168°; C3-C7-C8-C9 -93° | 0.00
2: O1-C2-C3-C4 -101°; C2-C3-C4-C5 77°; C4-C5-S6-H18 -18°; C2-C3-C7-C8 -62°; C3-C7-C8-C9 103° | 0.42
3: O1-C2-C3-C4 106°; C2-C3-C4-C5 103°; C4-C5-S6-H18 167°; C2-C3-C7-C8 -73°; C3-C7-C8-C9 -78° | 0.55
4: O1-C2-C3-C4 0°; C2-C3-C4-C5 154°; C4-C5-S6-H18 -160°; C2-C3-C7-C8 69°; C3-C7-C8-C9 -88° | 1.09
5: O1-C2-C3-C4 115°; C2-C3-C4-C5 -61°; C4-C5-S6-H18 9°; C2-C3-C7-C8 -173°; C3-C7-C8-C9 -97° | 1.41